**Calculated geometry (gas phase, Å, at the energy minimum)**

17
C5H9NO2
C 0.8560 0.7607 -0.0562
C -2.1557 0.2855 -0.4635
O 2.9108 1.9127 0.1456
H -1.8159 1.2802 -0.7442
H -2.4334 0.3043 0.5896
C 0.1544 -0.5613 0.1110
H 0.8860 1.0313 -1.1115
C -1.0798 -0.7682 -0.7235
O 2.7350 0.0580 1.3490
H 0.2479 1.5331 0.4213
H 2.0694 -0.6676 1.4339
H 0.0496 -2.2634 0.9679
N 0.6117 -1.4176 0.9382
H -1.4726 -1.7655 -0.5227
C 2.2721 0.9528 0.4855
H -0.7881 -0.7382 -1.7758
H -3.0477 0.0632 -1.0448

Structure: CCC(=N)CC(=O)O

38
C10H18BN5O3S
N -2.1805 -2.5722 -2.1523
C -1.3734 -1.5187 -0.0271
H -4.1542 -4.8146 -1.4911
C -0.4201 1.7409 -0.5145
C -2.1812 -2.4966 -0.7916
H 1.3538 3.9137 0.2117
C 1.0503 3.2236 1.0019
B -1.0217 1.9192 1.9402
H 1.6046 -1.9076 -0.4452
N -0.6274 -0.7094 -0.8030
H -3.3149 -3.7241 0.6972
H -0.9756 3.5306 0.4965
C 1.6355 0.1991 -0.8105
H 1.0464 3.7771 1.9406
O -1.4079 -1.4981 1.1976
H -2.4920 0.6453 2.3022
H -0.8662 1.4313 3.8382
H 0.2425 0.1661 0.8031
S 2.3981 2.0255 1.1909
O -0.3922 1.9000 3.1495
H -1.4736 1.5881 -0.7414
N 3.5590 -1.3504 -0.8628
C -3.0324 -3.4527 -0.3018
C 2.2657 -1.0667 -0.2381
H 4.2930 -0.8055 -0.4312
N -3.5009 -4.0557 -1.4106
H -0.7146 -0.8345 -1.8002
H 2.3215 -0.9606 0.8517
C 2.4959 1.4278 -0.5165
O -2.2310 1.3368 1.6916
H 3.5415 1.1995 -0.7175
H 2.2348 2.2618 -1.1676
H 0.0297 2.2173 -1.3902
H 3.8082 -2.3185 -0.7165
H 1.5939 0.0868 -1.9005
N -2.9829 -3.5203 -2.5291
C 0.2093 0.3540 -0.2714
C -0.3409 2.6616 0.7177

Structure: NC[C@@H]1CSC[C@H](B(O)O)C[C@H]1NC(=O)c1c[nH]nn1